## Enthalpies of isomers of C7H10F2, computed (isolated molecules, 298.15 K, ±0.8 kJ/mol)

isomer: relative enthalpy (kJ/mol)
FC/C=C(/CF)C1CC1: 0.0
FC/C=C(\CF)C1CC1: 1.5